Tautomers, computed (isolated molecules, 298.15 K, machine-learned potential, ±3 kJ/mol)

| tautomer A | tautomer B | ΔH (A to B) (kJ/mol) | ΔG (A to B) (kJ/mol) |
| --- | --- | --- | --- |
| C[Si](C)(C)C(Cc1ccc(N)cc1)C(=O)O | C[Si](C)(C)C(Cc1ccc(N)cc1)=C(O)O | 96.7 | 98.2 |